Tautomeric equilibria, calculated (gas phase, 298.15 K, ±0.3 kcal/mol)

{"tautomer_a": "CP(C)C#CO", "tautomer_b": "CP(C)C=C=O", "delta_h_a_to_b_kcal_per_mol": -31.4, "delta_g_a_to_b_kcal_per_mol": -30.7, "b_at_equilibrium": ">99"}
{"tautomer_a": "CS(=O)C#CO", "tautomer_b": "CS(=O)C=C=O", "delta_h_a_to_b_kcal_per_mol": -35.9, "delta_g_a_to_b_kcal_per_mol": -35.0, "b_at_equilibrium": ">99"}
{"tautomer_a": "CSC#CO", "tautomer_b": "CSC=C=O", "delta_h_a_to_b_kcal_per_mol": -31.4, "delta_g_a_to_b_kcal_per_mol": -31.0, "b_at_equilibrium": ">99"}
{"tautomer_a": "C[Si](C)(C)C#CO", "tautomer_b": "C[Si](C)(C)C=C=O", "delta_h_a_to_b_kcal_per_mol": -30.4, "delta_g_a_to_b_kcal_per_mol": -29.1, "b_at_equilibrium": ">99"}